## Isomers, computed (isolated molecules, 298.15 K, machine-learned potential, ±0.2 kcal/mol)

### C8H13NO3

isomer	enthalpy above the lowest of these (kcal/mol)
O=[N+]([O-])[C@@H]1CC[C@@H]([C@H]2CO2)CC1	0.0
O=[N+]([O-])[C@@H]1CC[C@H]([C@H]2CO2)CC1	0.5

### C9H16O2

isomer	enthalpy above the lowest of these (kcal/mol)
COO[C@H]1CCC[C@@H]1C1CC1	0.0
COO[C@H]1CCC[C@H]1C1CC1	0.8